Conformers of CN(C)C(=O)C[N+](=O)[O-] (computed, gas phase, atoms numbered as in the SMILES, hydrogens last, ±0.4 kJ/mol)

conformer: shape | energy above the lowest (kJ/mol)
1: C1-N2-C4-O5 -175°; N2-C4-C6-N7 -63°; C4-C6-N7-O8 -30° | 0.00
2: C1-N2-C4-O5 171°; N2-C4-C6-N7 179°; C4-C6-N7-O8 91° | 4.93

17
CN(C)C(=O)C[N+](=O)[O-] conformer 1, 0.00 kJ/mol
C -0.822 1.163 0.170
N -0.532 -0.010 -0.629
C -0.855 0.095 -2.039
C 0.227 -1.053 -0.216
O 0.539 -1.991 -0.929
C 0.653 -1.071 1.245
N 1.529 0.087 1.610
O 2.239 0.551 0.733
O 1.487 0.470 2.768
H -0.119 1.971 -0.040
H -0.792 0.940 1.233
H -1.828 1.505 -0.065
H -0.626 -0.848 -2.519
H -1.914 0.323 -2.154
H -0.270 0.890 -2.504
H -0.176 -1.065 1.945
H 1.260 -1.959 1.390

17
CN(C)C(=O)C[N+](=O)[O-] conformer 2, 4.93 kJ/mol
C -1.595 -0.354 0.675
N -0.775 0.329 -0.304
C -1.475 0.894 -1.442
C 0.578 0.237 -0.362
O 1.250 0.682 -1.269
C 1.240 -0.458 0.829
N 2.705 -0.487 0.587
O 3.356 0.449 1.017
O 3.142 -1.446 -0.026
H -1.955 -1.314 0.299
H -2.458 0.268 0.904
H -1.054 -0.520 1.600
H -0.777 1.484 -2.024
H -1.891 0.107 -2.074
H -2.287 1.525 -1.085
H 1.082 0.094 1.750
H 0.916 -1.490 0.926